# Tautomeric equilibria (calculated, gas phase, 298.15 K, ±0.3 to 0.7 kcal/mol)

| tautomer A | tautomer B | ΔH (A to B) (kcal/mol) | ΔG (A to B) (kcal/mol) | B at equilibrium (%) |
| --- | --- | --- | --- | --- |
| CC(=O)OC(CCCO)C(=O)O | C=C(O)OC(CCCO)=C(O)O | 48.2 | 48.0 | <1 |
| CC(=O)OC(CCCO)C(=O)O | CC(=O)OC(CCCO)=C(O)O | 21.7 | 22.3 | <1 |
| CC(=O)OC(CCCO)C(=O)O | C=C(O)OC(CCCO)C(=O)O | 27.3 | 26.6 | <1 |
| CC(=O)OC(Cc1ccc(Cl)cc1)C(=O)O | CC(=O)OC(Cc1ccc(Cl)cc1)=C(O)O | 23.2 | 23.7 | <1 |
| CC(=O)OC(Cc1ccc(Cl)cc1)C(=O)O | C=C(O)OC(Cc1ccc(Cl)cc1)C(=O)O | 26.9 | 27.9 | <1 |
| CC(=O)OC(Cc1ccc(Cl)cc1)C(=O)O | C=C(O)OC(Cc1ccc(Cl)cc1)=C(O)O | 49.6 | 49.6 | <1 |
| CC(=O)OC(Cc1ccco1)C(=O)O | C=C(O)OC(Cc1ccco1)C(=O)O | 26.9 | 27.8 | <1 |
| CC(=O)OC(Cc1ccco1)C(=O)O | C=C(O)OC(Cc1ccco1)=C(O)O | 50.3 | 50.3 | <1 |
| CC(=O)OC(Cc1ccco1)C(=O)O | CC(=O)OC(Cc1ccco1)=C(O)O | 24.1 | 24.6 | <1 |
| CC(B(O)O)C(=O)O | CC(B(O)O)=C(O)O | 16.2 | 15.8 | <1 |
| CC(C#N)C(=O)O | CC(C#N)=C(O)O | 14.6 | 14.3 | <1 |
| CC(C(=O)O)C(=O)O | CC(C(=O)O)=C(O)O | 6.2 | 6.5 | <1 |
| CC(C(=O)O)C(C)(C)C | CC(=C(O)O)C(C)(C)C | 29.0 | 28.6 | <1 |
| CC(C(=O)O)C(F)(F)F | CC(=C(O)O)C(F)(F)F | 20.5 | 20.3 | <1 |